Reaction thermochemistry, computed (isolated molecules, 298.15 K, ±3 kJ/mol):

| reaction | heat of reaction (kJ/mol) |
| --- | --- |
| CP(C)C1=NOCC1 + chlorine (ClCl) = CP(C)C1=NOC(Cl)C1 + hydrogen chloride (Cl) | -139.2 |
| CP(C)C1=NOCC1 + hydrogen ([H][H]) = CP(C)C1CCON1 | -44.0 |
| CP(C)C1=NOCC1 + chlorine (ClCl) = CP(C)C1=NOCC1Cl + hydrogen chloride (Cl) | -117.6 |